Geometry, calculated (isolated molecules, Å, at the energy minimum):

30
C11H17NS
C 0.532 -0.493 1.421
C 0.165 0.755 0.611
N 2.364 -3.580 -1.873
H 0.390 -3.350 0.541
C -1.022 1.770 -1.365
S -1.770 3.123 -0.439
H -1.062 -0.593 -2.355
C -0.413 -0.643 -1.479
H -1.701 1.575 -2.195
H 0.605 -0.493 -1.851
H 1.097 1.129 0.165
C 1.442 -1.475 0.683
C -0.552 3.188 0.888
H -1.305 1.511 1.997
H -0.374 -0.992 1.779
H -1.381 -2.011 -0.138
H -1.787 0.236 -0.101
H -0.833 -2.759 -1.617
C -0.817 0.500 -0.540
H 0.395 3.552 0.485
H -0.070 2.103 -1.787
C -0.358 1.838 1.558
C 1.626 -3.140 -1.099
H 2.094 -1.990 1.389
H 2.100 -0.914 0.017
H -0.919 3.928 1.598
H 1.060 -0.154 2.315
C -0.558 -2.031 -0.855
H 0.356 1.957 2.379
C 0.696 -2.545 -0.132

Structure: N#C[C@H]1CC[C@@H]2CCSC[C@H]2CC1